Geometry and vibrations (computed, isolated molecules, Å, at the energy minimum)

**C=C[C@H]1CCNC[C@]1(C#N)NC(=O)N[C@H]1CCCNC1, C14H23N5O**

Harmonic vibrations (cm^-1): 22, 31, 53, 69, 87, 90, 103, 127, 130, 150, 191, 204, 234, 251, 272, 300, 315, 336, 342, 360, 379, 397, 416, 430, 461, 479, 491, 513, 558, 579, 630, 664, 670, 694, 736, 755, 765, 782, 800, 842, 858, 872, 880, 892, 900, 937, 940, 951, 993, 1009, 1013, 1027, 1035, 1048, 1053, 1067, 1087, 1092, 1110, 1143, 1144, 1181, 1188, 1195, 1213, 1215, 1223, 1230, 1253, 1291, 1300, 1300, 1322, 1332, 1335, 1350, 1355, 1357, 1366, 1377, 1388, 1389, 1394, 1398, 1404, 1466, 1480, 1486, 1486, 1492, 1494, 1497, 1500, 1502, 1508, 1512, 1550, 1688, 1763, 2275, 3005, 3022, 3023, 3025, 3030, 3036, 3038, 3042, 3072, 3086, 3088, 3089, 3091, 3100, 3111, 3138, 3147, 3151, 3235, 3513, 3525, 3549, 3642
Zero-point energy: 10.202 eV
Entropy at 298.15 K (vibrations below 60 cm^-1 counted as 60): 597.7 J/(mol K)
Rotational constants (GHz): 0.674, 0.170, 0.159

43
C14H23N5O
H 3.744 1.322 3.336
C -3.943 -2.029 -1.098
C -2.757 -2.351 -2.007
C 3.553 1.284 2.263
C 1.264 -1.140 3.530
H 3.922 2.325 -0.321
H -3.452 0.704 -0.845
H -2.194 -3.208 -1.637
C -4.656 -0.770 -1.585
H -5.466 -0.497 -0.909
H -4.636 -2.872 -1.074
H 4.333 0.665 1.813
H -3.012 -0.097 -3.615
H 2.904 3.333 2.218
O 0.539 0.277 -1.918
H 2.857 -1.464 2.206
H 1.416 1.239 2.506
C 1.844 0.650 0.517
C 2.133 -0.754 2.595
N 0.501 0.115 0.367
C 3.592 2.688 1.665
C 2.190 0.631 2.028
C 0.009 -0.146 -0.908
N 3.207 2.740 0.262
N 3.681 -0.799 -0.701
H 1.149 2.660 0.543
H 0.279 -0.585 1.061
H 1.269 -2.146 3.923
H -1.978 0.947 -2.645
H -1.616 -1.039 -0.055
H -3.137 -2.613 -2.997
H -1.071 -1.357 -2.919
C -2.635 0.080 -2.604
N -1.119 -0.914 -0.918
C 1.930 2.110 0.012
H 0.539 -0.448 3.940
H -3.610 -1.878 -0.065
C 2.847 -0.170 -0.203
N -3.775 0.381 -1.749
H -5.106 -0.973 -2.561
H 1.706 2.131 -1.050
C -1.831 -1.149 -2.167
H 4.588 3.117 1.768

**C=C[C@H]1CCNC[C@]1(C#N)NC(=O)N[C@@H]1CCCNC1, C14H23N5O**

Harmonic vibrations (cm^-1): 17, 23, 48, 68, 80, 87, 97, 111, 128, 147, 163, 199, 221, 239, 265, 273, 282, 307, 338, 350, 357, 381, 423, 424, 447, 456, 485, 497, 534, 564, 589, 609, 653, 704, 734, 738, 780, 787, 794, 822, 866, 888, 897, 903, 934, 951, 957, 975, 992, 1017, 1023, 1035, 1037, 1063, 1070, 1107, 1125, 1133, 1149, 1151, 1158, 1177, 1188, 1192, 1200, 1213, 1226, 1241, 1255, 1277, 1286, 1294, 1318, 1322, 1329, 1338, 1345, 1348, 1355, 1375, 1386, 1388, 1399, 1422, 1424, 1466, 1484, 1488, 1489, 1493, 1500, 1506, 1516, 1518, 1518, 1533, 1555, 1687, 1758, 2283, 2932, 2950, 2966, 3000, 3023, 3028, 3048, 3052, 3071, 3072, 3089, 3094, 3101, 3105, 3108, 3137, 3149, 3151, 3234, 3558, 3562, 3571, 3638
Zero-point energy: 10.190 eV
Entropy at 298.15 K (vibrations below 60 cm^-1 counted as 60): 607.6 J/(mol K)
Rotational constants (GHz): 0.755, 0.156, 0.147

43
C14H23N5O
C -2.804 3.826 2.679
H -2.294 2.048 -0.085
C 1.253 -0.932 -1.399
C -0.107 -4.085 -0.527
H -0.491 -3.055 -2.313
H 4.225 -2.279 -2.066
C -2.799 2.626 3.609
H -3.570 4.539 2.985
H 0.576 -4.279 0.291
H 2.103 -2.736 -0.688
H 3.191 -0.567 -0.627
H 1.661 -2.505 -3.700
C 1.490 -2.458 -1.552
C 3.559 -1.944 -2.878
O 0.500 1.548 -0.339
H 0.069 -1.500 0.196
N -0.618 0.546 1.365
N 0.645 -0.724 -0.096
C -2.528 2.072 0.977
C -1.633 1.682 3.275
N -3.100 3.378 1.313
H -1.917 0.655 3.519
H -0.926 -0.324 1.759
C 0.355 -0.478 -2.487
H 2.493 -3.821 -2.868
H -2.772 4.065 0.651
C 2.274 -2.754 -2.831
H 4.075 -2.110 -3.822
H -0.559 2.573 1.621
N 3.222 -0.536 -2.767
H -2.736 2.955 4.645
C 2.609 -0.220 -1.494
C 0.180 0.537 0.259
H 4.025 0.053 -2.928
H -3.750 2.104 3.494
N -0.394 -0.201 -3.323
H -1.835 4.337 2.755
H -1.041 -4.628 -0.535
C 0.206 -3.227 -1.498
H -3.265 1.284 1.167
C -1.273 1.767 1.791
H -0.754 1.919 3.876
H 2.456 0.851 -1.408

**C=C[C@H]1CCNC[C@@]1(C#N)NC(=O)N[C@H]1CCCNC1, C14H23N5O**

Harmonic vibrations (cm^-1): 28, 31, 49, 77, 83, 96, 105, 127, 132, 155, 202, 213, 239, 245, 265, 314, 326, 338, 349, 354, 366, 400, 416, 425, 451, 452, 481, 500, 506, 557, 589, 606, 677, 707, 746, 765, 774, 790, 809, 831, 858, 875, 880, 890, 914, 940, 956, 972, 986, 994, 1001, 1029, 1040, 1051, 1060, 1065, 1090, 1124, 1132, 1147, 1154, 1176, 1186, 1193, 1194, 1217, 1228, 1251, 1258, 1279, 1306, 1314, 1326, 1331, 1335, 1344, 1350, 1358, 1365, 1380, 1385, 1387, 1392, 1400, 1412, 1467, 1480, 1487, 1490, 1490, 1496, 1498, 1504, 1505, 1507, 1512, 1551, 1683, 1757, 2285, 2999, 3006, 3020, 3026, 3035, 3040, 3044, 3053, 3066, 3076, 3083, 3090, 3092, 3101, 3109, 3139, 3143, 3162, 3235, 3515, 3519, 3598, 3608
Zero-point energy: 10.202 eV
Entropy at 298.15 K (vibrations below 60 cm^-1 counted as 60): 597.2 J/(mol K)
Rotational constants (GHz): 0.769, 0.154, 0.142

43
C14H23N5O
H 1.326 -2.989 -0.179
H 1.706 3.874 0.144
C 0.495 -3.453 -3.939
H 1.601 -5.289 -3.623
H 2.574 -3.829 -3.539
H -0.632 -2.534 -1.580
H -0.036 2.582 4.127
N 0.313 -0.731 -1.321
C 0.095 2.633 1.981
H -1.305 3.772 0.682
N 1.528 -4.272 -1.813
N 0.622 -0.244 3.692
H 1.371 -1.512 -3.636
H 2.403 -2.426 -1.459
C 0.445 -2.037 -3.372
C 0.649 4.074 0.018
H 0.650 -3.425 -5.019
H -2.487 3.638 2.640
N 0.120 0.749 0.438
H -0.218 4.190 3.434
C 0.188 0.336 2.791
C 0.323 -2.083 -1.858
C 1.450 -2.929 -1.259
H -0.383 -1.468 -3.797
O -0.667 -1.383 0.634
H -2.342 1.699 1.006
H -0.464 -3.947 -3.763
H 1.184 2.598 2.054
C -2.007 2.973 3.362
C -0.490 3.141 3.306
N -2.459 1.617 3.080
C 1.605 -4.259 -3.268
H 0.253 1.488 -0.233
C -0.258 3.538 0.836
H -2.247 0.076 1.690
H -2.376 3.262 4.345
C -0.392 1.177 1.724
C -1.936 1.108 1.830
H -2.201 0.996 3.837
C -0.119 -0.526 -0.035
H 0.720 -4.807 -1.516
H 0.361 4.739 -0.784
H 1.038 -0.117 -1.655

**C=C[C@H]1CCNC[C@]1(/C=N/[C@]1(F)CCO[C@@H](C=O)C1)NC(C)=O, C16H24FN3O3**

Harmonic vibrations (cm^-1): 15, 31, 44, 50, 62, 69, 73, 74, 82, 99, 122, 142, 158, 188, 207, 227, 246, 264, 282, 290, 304, 328, 344, 350, 372, 387, 397, 420, 437, 461, 495, 519, 530, 542, 548, 559, 592, 635, 662, 680, 707, 738, 770, 784, 817, 838, 854, 863, 873, 890, 918, 940, 958, 967, 972, 988, 994, 1010, 1016, 1018, 1023, 1047, 1053, 1059, 1066, 1073, 1106, 1132, 1151, 1162, 1172, 1188, 1198, 1213, 1222, 1233, 1266, 1272, 1286, 1286, 1292, 1312, 1324, 1328, 1339, 1351, 1353, 1366, 1375, 1380, 1387, 1398, 1403, 1405, 1406, 1417, 1465, 1466, 1478, 1480, 1482, 1489, 1495, 1501, 1503, 1515, 1532, 1690, 1730, 1746, 1786, 2930, 3011, 3023, 3027, 3039, 3056, 3057, 3060, 3075, 3077, 3079, 3081, 3094, 3116, 3124, 3132, 3135, 3138, 3140, 3153, 3168, 3233, 3512, 3651
Zero-point energy: 10.769 eV
Entropy at 298.15 K (vibrations below 60 cm^-1 counted as 60): 674.2 J/(mol K)
Rotational constants (GHz): 0.415, 0.162, 0.134

47
C16H24FN3O3
O 0.528 1.559 -4.994
H 1.150 1.743 -2.444
C 1.330 0.667 -4.889
H -3.425 3.597 -0.165
N 0.095 0.982 3.558
C -0.768 0.291 1.306
C 2.401 0.634 -3.809
H 1.376 -0.162 -5.619
C 2.015 -1.551 -1.984
H -2.210 -1.307 1.392
H -0.614 -0.100 5.187
H -0.611 1.697 3.685
H -2.745 0.933 1.792
H -1.816 -1.852 3.829
C -1.883 2.419 0.693
H -1.682 -3.527 0.804
N -1.900 1.215 1.330
N 0.838 -0.079 -0.467
H 1.254 0.183 2.028
H 0.719 -2.024 1.963
C 1.854 0.911 -2.413
C -0.372 0.071 -0.133
H 2.674 1.173 -1.746
C 2.453 -1.704 -3.428
H 3.139 -2.539 -3.543
F 0.008 -0.529 -2.627
H 2.883 -1.445 -1.334
H -2.917 4.116 1.437
O -0.911 2.808 0.070
C -0.665 -3.341 1.127
C 1.157 -0.309 -1.840
C -0.311 -2.175 1.665
C -1.277 -1.049 1.904
O 3.163 -0.558 -3.882
H 0.474 -0.971 4.124
C -1.559 -0.878 3.408
H 1.580 -1.887 -4.062
H 0.051 -4.139 0.995
C -0.365 -0.271 4.140
H -3.968 2.698 1.268
C 0.398 0.846 2.143
C -3.139 3.245 0.823
H 1.439 -2.418 -1.659
H 0.683 1.812 1.734
H 3.096 1.433 -4.073
H -1.195 0.012 -0.848
H -2.427 -0.230 3.557

**C=C[C@H]1CCNc2cccc(CCO)c21, C13H17NO**

Harmonic vibrations (cm^-1): 56, 78, 87, 99, 116, 143, 181, 224, 265, 299, 338, 365, 378, 424, 436, 456, 462, 498, 513, 541, 580, 637, 645, 665, 732, 766, 801, 829, 871, 876, 892, 912, 925, 947, 962, 980, 1016, 1024, 1048, 1069, 1081, 1094, 1096, 1118, 1144, 1186, 1199, 1210, 1216, 1224, 1251, 1268, 1298, 1318, 1325, 1348, 1363, 1364, 1384, 1389, 1396, 1428, 1445, 1479, 1486, 1495, 1506, 1515, 1525, 1540, 1638, 1646, 1685, 2995, 3003, 3032, 3048, 3056, 3089, 3098, 3100, 3107, 3128, 3146, 3167, 3180, 3199, 3236, 3611, 3798
Zero-point energy: 7.550 eV
Entropy at 298.15 K (vibrations below 60 cm^-1 counted as 60): 484.3 J/(mol K)
Rotational constants (GHz): 0.828, 0.526, 0.418

32
C13H17NO
H 1.864 2.176 0.018
C -0.555 0.931 -1.289
O -1.916 0.215 3.356
H 0.309 -1.714 1.721
H 3.195 1.094 -0.401
H 1.897 -3.061 -1.359
C 1.367 -2.167 -1.064
C -1.920 0.986 -1.605
N 0.334 1.679 -2.053
H -3.143 -0.983 0.862
C 1.969 -1.224 -0.341
H 2.022 0.474 -2.499
H -2.240 1.576 -2.454
C -2.843 0.301 -0.840
C -2.424 -0.439 0.263
C -0.122 0.179 -0.185
C -0.644 -0.330 3.060
H -0.348 -0.893 3.944
H 0.088 0.471 2.908
H -1.388 -2.047 2.031
C 1.357 0.077 0.119
C -1.073 -0.500 0.597
H 2.296 2.221 -2.422
H -3.892 0.343 -1.099
H 0.333 -2.070 -1.369
H -0.003 1.886 -2.977
H 3.008 -1.363 -0.055
H -2.236 0.648 2.559
C 2.122 1.253 -0.503
H 1.502 0.135 1.201
C -0.669 -1.249 1.841
C 1.753 1.394 -1.967

**C=C[C@H]1CCO[C@H](Sc2ccccc2CCC(F)F)C1, C16H20F2OS**

Harmonic vibrations (cm^-1): 22, 24, 39, 41, 54, 74, 82, 122, 137, 151, 164, 191, 219, 252, 275, 298, 328, 347, 372, 380, 421, 446, 470, 477, 478, 505, 521, 543, 582, 599, 607, 694, 713, 751, 766, 788, 794, 837, 841, 866, 889, 916, 935, 938, 940, 963, 969, 1002, 1027, 1036, 1050, 1054, 1060, 1074, 1088, 1093, 1097, 1106, 1112, 1154, 1158, 1159, 1176, 1210, 1216, 1226, 1230, 1273, 1280, 1284, 1302, 1304, 1320, 1337, 1341, 1360, 1376, 1380, 1384, 1390, 1403, 1422, 1440, 1455, 1474, 1478, 1482, 1495, 1507, 1509, 1510, 1614, 1638, 1691, 3000, 3017, 3021, 3044, 3049, 3054, 3065, 3089, 3093, 3097, 3106, 3113, 3123, 3131, 3155, 3171, 3184, 3194, 3207, 3240
Zero-point energy: 9.036 eV
Entropy at 298.15 K (vibrations below 60 cm^-1 counted as 60): 602.3 J/(mol K)
Rotational constants (GHz): 0.406, 0.182, 0.146

40
C16H20F2OS
C 1.022 0.614 -0.434
H 1.149 0.918 3.002
H -2.048 -0.087 -0.428
C -1.980 -1.292 2.660
C 1.131 -1.261 -1.820
H 2.334 2.262 -0.875
H 0.480 -2.007 -2.271
H 1.786 -1.761 -1.099
C -2.628 -0.229 0.484
H -4.228 0.788 1.546
C 2.721 0.642 -2.274
H 4.413 1.065 -0.948
H -3.927 1.322 -1.446
C 3.936 0.246 -1.479
H 3.078 1.278 -3.090
C 1.938 -0.525 -2.876
C 0.276 0.287 2.915
H 5.376 -1.121 -0.796
F -5.244 0.022 -0.727
H -3.200 -1.150 0.374
H 1.043 1.996 -2.053
F -5.330 2.169 -0.322
H 1.245 -0.133 -3.622
H 2.605 -1.220 -3.388
C -1.160 -1.434 3.772
H -3.031 1.867 0.821
H -1.406 -2.161 4.533
C -0.026 -0.641 3.903
H 1.720 0.114 0.250
H -2.861 -1.914 2.560
O 0.269 -0.365 -1.124
C -3.590 0.942 0.674
C 4.482 -0.965 -1.382
C -0.544 0.423 1.793
C 1.774 1.497 -1.415
H 0.615 -0.740 4.768
H 4.068 -1.831 -1.880
C -4.474 1.130 -0.524
C -1.693 -0.369 1.653
S -0.092 1.624 0.562